# Conformers, computed (gas phase, atoms numbered as in the SMILES, hydrogens last, machine-learned potential, ±0.4 kJ/mol)

## CO[C@@H]1CC[C@H](C(N)=O)[C@@H](NO)C1

conformer  shape                                                                                                                                                                                             energy above the lowest (kJ/mol)
1          C1-O2-C3-C4 -172°; C5-C6-C7-N8 80°; C6-C7-N8-H23 14°; C6-C10-N11-O12 50°; C10-N11-O12-H27 127°; O2 on C3 axial; C7 on C6 equatorial; N11 on C10 equatorial                                        0.0
2          C1-O2-C3-C4 -175°; C5-C6-C7-N8 74°; C6-C7-N8-H23 -176°; C6-C10-N11-O12 -173°; C10-N11-O12-H27 -126°; O2 on C3 axial; C7 on C6 equatorial; N11 on C10 equatorial; hydrogen bond N11-H···O9 2.24 Å  4.2
3          C1-O2-C3-C4 -164°; C5-C6-C7-N8 -40°; C6-C7-N8-H23 -12°; C6-C10-N11-O12 -80°; C10-N11-O12-H27 104°; O2 on C3 axial; C7 on C6 equatorial; N11 on C10 equatorial; hydrogen bond O12-H···O9 2.21 Å    6.9
4          C1-O2-C3-C4 -72°; C5-C6-C7-N8 173°; C6-C7-N8-H23 -173°; C6-C10-N11-O12 -76°; C10-N11-O12-H27 130°; O2 on C3 equatorial; C7 on C6 axial; N11 on C10 axial                                          11.9

## CO[C@@H]1CC[C@H](C(N)=O)[C@H](NO)C1

conformer  shape                                                                                                                                                                                           energy above the lowest (kJ/mol)
1          C1-O2-C3-C4 -69°; C5-C6-C7-N8 165°; C6-C7-N8-H23 -173°; C6-C10-N11-O12 48°; C10-N11-O12-H27 126°; O2 on C3 equatorial; C7 on C6 axial; N11 on C10 equatorial; hydrogen bond N8-H···O12 2.11 Å   0.0
2          C1-O2-C3-C4 -165°; C5-C6-C7-N8 168°; C6-C7-N8-H23 -172°; C6-C10-N11-O12 47°; C10-N11-O12-H27 127°; O2 on C3 equatorial; C7 on C6 axial; N11 on C10 equatorial; hydrogen bond N8-H···O12 2.10 Å  0.7
3          C1-O2-C3-C4 -165°; C5-C6-C7-N8 -154°; C6-C7-N8-H23 6°; C6-C10-N11-O12 164°; C10-N11-O12-H27 126°; O2 on C3 equatorial; C7 on C6 axial; N11 on C10 equatorial                                    4.4
4          C1-O2-C3-C4 -169°; C5-C6-C7-N8 61°; C6-C7-N8-H23 10°; C6-C10-N11-O12 173°; C10-N11-O12-H27 -125°; O2 on C3 equatorial; C7 on C6 axial; N11 on C10 equatorial; hydrogen bond N11-H···O9 2.22 Å   7.4
5          C1-O2-C3-C4 -76°; C5-C6-C7-N8 63°; C6-C7-N8-H23 12°; C6-C10-N11-O12 172°; C10-N11-O12-H27 -125°; O2 on C3 equatorial; C7 on C6 axial; N11 on C10 equatorial; hydrogen bond N11-H···O9 2.23 Å    9.6